## Calculated bond strengths (isolated molecules, 298.15 K, ±0.5 kcal/mol)

### O=C(CCO)OP(=O)(O)O

bond: radicals formed | bond dissociation enthalpy (kcal/mol)
C-C: O=[C]OP(=O)(O)O + [CH2]CO | 97.8
C-C: [CH2]C(=O)OP(=O)(O)O + [CH2]O | 84.3
C-O: [CH2]CC(=O)OP(=O)(O)O + hydroxyl radical, [OH] | 95.5
C-O: O=[C]CCO + [O]P(=O)(O)O | 101.8
O-P: [O]C(=O)CCO + O=[P](O)O | 111.3
O-P: O=C(CCO)O[P](=O)O + hydroxyl radical, [OH] | 123.7
C-H: O=C([CH]CO)OP(=O)(O)O + hydrogen atom, [H] | 96.1
C-H: O=C(C[CH]O)OP(=O)(O)O + hydrogen atom, [H] | 95.6
O-H: [O]CCC(=O)OP(=O)(O)O + hydrogen atom, [H] | 107.4
O-H: [O]P(=O)(O)OC(=O)CCO + hydrogen atom, [H] | 116.7

### O=C(CF)OP(=O)(O)O

C-C: O=[C]OP(=O)(O)O + [CH2]F | 92.6
C-F: [CH2]C(=O)OP(=O)(O)O + fluorine atom, [F] | 103.2
C-O: O=[C]CF + [O]P(=O)(O)O | 100.1
O-P: [O]C(=O)CF + O=[P](O)O | 111.4
O-P: O=C(CF)O[P](=O)O + hydroxyl radical, [OH] | 123.7
C-H: O=C([CH]F)OP(=O)(O)O + hydrogen atom, [H] | 93.1
O-H: [O]P(=O)(O)OC(=O)CF + hydrogen atom, [H] | 116.8

### O=C(CO)OP(=O)(O)O

C-C: O=[C]OP(=O)(O)O + [CH2]O | 92.2
C-O: [CH2]C(=O)OP(=O)(O)O + hydroxyl radical, [OH] | 89.4
C-O: O=[C]CO + [O]P(=O)(O)O | 101.7
O-P: [O]C(=O)CO + O=[P](O)O | 112.3
O-P: O=C(CO)O[P](=O)O + hydroxyl radical, [OH] | 125.5
C-H: O=C([CH]O)OP(=O)(O)O + hydrogen atom, [H] | 83.0
O-H: [O]CC(=O)OP(=O)(O)O + hydrogen atom, [H] | 109.3
O-H: [O]P(=O)(O)OC(=O)CO + hydrogen atom, [H] | 117.2

### O=C(COC(F)(F)F)OP(=O)(O)O

C-C: O=[C]OP(=O)(O)O + [CH2]OC(F)(F)F | 90.7
C-O: [CH2]C(=O)OP(=O)(O)O + [O]C(F)(F)F | 88.4
C-O: [O]CC(=O)OP(=O)(O)O + F[C](F)F | 103.5
C-F: O=C(CO[C](F)F)OP(=O)(O)O + fluorine atom, [F] | 128.1
C-O: O=[C]COC(F)(F)F + [O]P(=O)(O)O | 100.1
O-P: [O]C(=O)COC(F)(F)F + O=[P](O)O | 111.3
O-P: O=C(COC(F)(F)F)O[P](=O)O + hydroxyl radical, [OH] | 123.6
C-H: O=C([CH]OC(F)(F)F)OP(=O)(O)O + hydrogen atom, [H] | 91.6
O-H: [O]P(=O)(O)OC(=O)COC(F)(F)F + hydrogen atom, [H] | 116.9

### O=C(C[SiH3])OP(=O)(O)O

C-C: O=[C]OP(=O)(O)O + [CH2][SiH3] | 95.3
C-Si: [CH2]C(=O)OP(=O)(O)O + [SiH3] | 84.0
C-O: O=[C]C[SiH3] + [O]P(=O)(O)O | 101.4
O-P: [O]C(=O)C[SiH3] + O=[P](O)O | 110.4
O-P: O=C(C[SiH3])O[P](=O)O + hydroxyl radical, [OH] | 123.5
C-H: O=C([CH][SiH3])OP(=O)(O)O + hydrogen atom, [H] | 96.8
Si-H: O=C(C[SiH2])OP(=O)(O)O + hydrogen atom, [H] | 93.3
O-H: [O]P(=O)(O)OC(=O)C[SiH3] + hydrogen atom, [H] | 116.1

### O=C(Cc1ccc(C(F)(F)F)cc1)OP(=O)(O)O

C-C: O=[C]OP(=O)(O)O + [CH2]c1ccc(C(F)(F)F)cc1 | 82.5
C-C: [CH2]C(=O)OP(=O)(O)O + FC(F)(F)c1cc[c]cc1 | 98.0
C-C: O=C(Cc1cc[c]cc1)OP(=O)(O)O + F[C](F)F | 110.0
C-F: O=C(Cc1ccc([C](F)F)cc1)OP(=O)(O)O + fluorine atom, [F] | 119.0
C-O: O=[C]Cc1ccc(C(F)(F)F)cc1 + [O]P(=O)(O)O | 101.1
O-P: [O]C(=O)Cc1ccc(C(F)(F)F)cc1 + O=[P](O)O | 110.4
O-P: O=C(Cc1ccc(C(F)(F)F)cc1)O[P](=O)O + hydroxyl radical, [OH] | 123.5
C-H: O=C([CH]c1ccc(C(F)(F)F)cc1)OP(=O)(O)O + hydrogen atom, [H] | 85.9
C-H: O=C(Cc1[c]cc(C(F)(F)F)cc1)OP(=O)(O)O + hydrogen atom, [H] | 113.5
C-H: O=C(Cc1c[c]c(C(F)(F)F)cc1)OP(=O)(O)O + hydrogen atom, [H] | 114.5
O-H: [O]P(=O)(O)OC(=O)Cc1ccc(C(F)(F)F)cc1 + hydrogen atom, [H] | 116.5

### O=C(Cc1ccncc1)OP(=O)(O)O

C-C: O=[C]OP(=O)(O)O + [CH2]c1ccncc1 | 83.4
C-C: [CH2]C(=O)OP(=O)(O)O + [c]1ccncc1 | 97.3
C-O: O=[C]Cc1ccncc1 + [O]P(=O)(O)O | 101.3
O-P: [O]C(=O)Cc1ccncc1 + O=[P](O)O | 110.6
O-P: O=C(Cc1ccncc1)O[P](=O)O + hydroxyl radical, [OH] | 123.7
C-H: O=C([CH]c1ccncc1)OP(=O)(O)O + hydrogen atom, [H] | 85.9
C-H: O=C(Cc1[c]cncc1)OP(=O)(O)O + hydrogen atom, [H] | 113.7
C-H: O=C(Cc1c[c]ncc1)OP(=O)(O)O + hydrogen atom, [H] | 107.7
O-H: [O]P(=O)(O)OC(=O)Cc1ccncc1 + hydrogen atom, [H] | 116.8

### O=CCC(=O)OP(=O)(O)O

C-C: formyl radical, [CH]=O + [CH2]C(=O)OP(=O)(O)O | 77.3
C-C: [CH2]C=O + O=[C]OP(=O)(O)O | 86.9
C-O: O=[C]CC=O + [O]P(=O)(O)O | 101.5
O-P: [O]C(=O)CC=O + O=[P](O)O | 111.8
O-P: O=CCC(=O)O[P](=O)O + hydroxyl radical, [OH] | 124.9
C-H: O=[C]CC(=O)OP(=O)(O)O + hydrogen atom, [H] | 91.1
C-H: O=C[CH]C(=O)OP(=O)(O)O + hydrogen atom, [H] | 92.2
O-H: [O]P(=O)(O)OC(=O)CC=O + hydrogen atom, [H] | 117.6